## Calculated conformers (gas phase, atoms numbered as in the SMILES, hydrogens last, machine-learned potential, ±0.1 kcal/mol)

### CC(=O)NCOC(=O)C(O)O

conformer	shape	energy above the lowest (kcal/mol)
1	C1-C2-N4-C5 -171°; C2-N4-C5-O6 88°; N4-C5-O6-C7 68°; C5-O6-C7-O8 2°; O6-C7-C9-O10 85°	0.00
2	C1-C2-N4-C5 174°; C2-N4-C5-O6 -92°; N4-C5-O6-C7 -69°; C5-O6-C7-O8 3°; O6-C7-C9-O10 80°	0.04
3	C1-C2-N4-C5 172°; C2-N4-C5-O6 -87°; N4-C5-O6-C7 -69°; C5-O6-C7-O8 -2°; O6-C7-C9-O10 36°	1.20
4	C1-C2-N4-C5 175°; C2-N4-C5-O6 -65°; N4-C5-O6-C7 114°; C5-O6-C7-O8 24°; O6-C7-C9-O10 67°; hydrogen bond O10-H···O3 2.15 Å; hydrogen bond O11-H···O8 2.11 Å	2.00
5	C1-C2-N4-C5 172°; C2-N4-C5-O6 -86°; N4-C5-O6-C7 -179°; C5-O6-C7-O8 -1°; O6-C7-C9-O10 -77°; hydrogen bond O11-H···O8 2.18 Å	2.21

### CC(=O)NCOC(=O)[C@H](O)[N+](=O)[O-]

conformer	shape	energy above the lowest (kcal/mol)
1	C1-C2-N4-C5 175°; C2-N4-C5-O6 -88°; N4-C5-O6-C7 -68°; C5-O6-C7-O8 3°; O6-C7-C9-O10 -172°; hydrogen bond O10-H···O8 2.15 Å	0.00
2	C1-C2-N4-C5 170°; C2-N4-C5-O6 -81°; N4-C5-O6-C7 -68°; C5-O6-C7-O8 -5°; O6-C7-C9-O10 15°	1.30
3	C1-C2-N4-C5 -174°; C2-N4-C5-O6 83°; N4-C5-O6-C7 -179°; C5-O6-C7-O8 0°; O6-C7-C9-O10 -173°; hydrogen bond O10-H···O8 2.13 Å	1.34
4	C1-C2-N4-C5 -13°; C2-N4-C5-O6 -77°; N4-C5-O6-C7 -73°; C5-O6-C7-O8 1°; O6-C7-C9-O10 -174°; hydrogen bond O10-H···O8 2.15 Å	2.07
5	C1-C2-N4-C5 170°; C2-N4-C5-O6 -84°; N4-C5-O6-C7 165°; C5-O6-C7-O8 4°; O6-C7-C9-O10 -170°; hydrogen bond O10-H···O8 2.14 Å	2.14

### CC(=O)O[C@H](O)C(=O)OCC#N

conformer	shape	energy above the lowest (kcal/mol)
1	C1-C2-O4-C5 -178°; C2-O4-C5-O6 72°; O4-C5-O6-H17 -92°; O4-C5-C7-O8 140°; C5-C7-O9-C10 179°	0.00
2	C1-C2-O4-C5 -177°; C2-O4-C5-O6 71°; O4-C5-O6-H17 -94°; O4-C5-C7-O8 139°; C5-C7-O9-C10 180°	0.22
3	C1-C2-O4-C5 179°; C2-O4-C5-O6 69°; O4-C5-O6-H17 -78°; O4-C5-C7-O8 -42°; C5-C7-O9-C10 -179°; hydrogen bond O6-H···O3 2.29 Å	0.60
4	C1-C2-O4-C5 -178°; C2-O4-C5-O6 71°; O4-C5-O6-H17 -90°; O4-C5-C7-O8 139°; C5-C7-O9-C10 175°	0.77
5	C1-C2-O4-C5 -178°; C2-O4-C5-O6 -68°; O4-C5-O6-H17 75°; O4-C5-C7-O8 -114°; C5-C7-O9-C10 -180°; hydrogen bond O6-H···O3 2.20 Å	1.85